## Reaction enthalpies from bond strengths, computed (isolated molecules, 298.15 K, bond dissociation enthalpies in kcal/mol, ±0.6 kcal/mol)

O=C1NC(=O)C(CF)C1CO + ClCl -> O=C1NC(=O)C(CF)C1Cl + OCCl
Broken: C-C in O=C1NC(=O)C(CF)C1CO 84.5, Cl-Cl in ClCl 57.8
Formed: C-Cl in O=C1NC(=O)C(CF)C1Cl 75.8, C-Cl in OCCl 83.2
ΔH = 142.3 - 159.0 = -16.7 kcal/mol